Electron affinities of radicals (calculated, gas phase, 298.15 K, ±0.5 kcal/mol)

radical,anion,electron affinity (kcal/mol)
CC(C)C([NH])C[N+](=O)[O-],CC(C)C([NH-])C[N+](=O)[O-],39.1
C#Cc1ccc(OC([CH2])=O)nn1,C#Cc1ccc(OC([CH2-])=O)nn1,61.4
[C]#Cc1ccc(OC(C)=O)nn1,[C-]#Cc1ccc(OC(C)=O)nn1,86.8